## Computed conformers of C[Si](C)(CC(F)F)[C@H]1C[C@@H](O)[C@H](C=O)CN1 (gas phase, atoms numbered as in the SMILES, hydrogens last, ±0.1 kcal/mol)

conformer	shape	ΔE (kcal/mol)
1	C1-Si2-C4-C5 66°; Si2-C4-C5-F6 -175°; C1-Si2-C8-C9 -180°; C9-C10-O11-H30 -175°; C10-C12-C13-O14 8°; Si2 on C8 equatorial; O11 on C10 equatorial; C13 on C12 equatorial; hydrogen bond O11-H···O14 2.15 Å	0.00
2	C1-Si2-C4-C5 -38°; Si2-C4-C5-F6 -64°; C1-Si2-C8-C9 -74°; C9-C10-O11-H30 -175°; C10-C12-C13-O14 7°; Si2 on C8 equatorial; O11 on C10 equatorial; C13 on C12 equatorial; hydrogen bond O11-H···O14 2.15 Å	0.75
3	C1-Si2-C4-C5 -79°; Si2-C4-C5-F6 52°; C1-Si2-C8-C9 50°; C9-C10-O11-H30 -173°; C10-C12-C13-O14 1°; Si2 on C8 equatorial; O11 on C10 equatorial; C13 on C12 equatorial; hydrogen bond O11-H···O14 2.20 Å	1.14
4	C1-Si2-C4-C5 149°; Si2-C4-C5-F6 172°; C1-Si2-C8-C9 42°; C9-C10-O11-H30 -172°; C10-C12-C13-O14 4°; Si2 on C8 equatorial; O11 on C10 equatorial; C13 on C12 equatorial; hydrogen bond O11-H···O14 2.19 Å	1.58
5	C1-Si2-C4-C5 84°; Si2-C4-C5-F6 -55°; C1-Si2-C8-C9 60°; C9-C10-O11-H30 -59°; C10-C12-C13-O14 -118°; Si2 on C8 equatorial; O11 on C10 equatorial; C13 on C12 equatorial	2.52